## Computed bond dissociation enthalpies (gas phase, 298.15 K, some bonds left out, ±2 kJ/mol)

### C1CCC(CCCC2CCOCC2)CC1

{"bond": "C-C", "radicals_formed": "[CH]1CCCCC1 + [CH2]CCC1CCOCC1", "bond_dissociation_enthalpy_kj_per_mol": 359.9}
{"bond": "C-C", "radicals_formed": "[CH2]C1CCCCC1 + [CH2]CC1CCOCC1", "bond_dissociation_enthalpy_kj_per_mol": 361.6}
{"bond": "C-C", "radicals_formed": "[CH2]CC1CCCCC1 + [CH2]C1CCOCC1", "bond_dissociation_enthalpy_kj_per_mol": 362.5}
{"bond": "C-C", "radicals_formed": "[CH2]CCC1CCCCC1 + [CH]1CCOCC1", "bond_dissociation_enthalpy_kj_per_mol": 361.3}
{"bond": "C-H", "radicals_formed": "[CH]1CCC(CCCC2CCOCC2)CC1 + hydrogen atom, [H]", "bond_dissociation_enthalpy_kj_per_mol": 414.3}
{"bond": "C-H", "radicals_formed": "[CH]1CCCC(CCCC2CCOCC2)C1 + hydrogen atom, [H]", "bond_dissociation_enthalpy_kj_per_mol": 413.9}
{"bond": "C-H", "radicals_formed": "[CH]1CCCCC1CCCC1CCOCC1 + hydrogen atom, [H]", "bond_dissociation_enthalpy_kj_per_mol": 407.3}
{"bond": "C-H", "radicals_formed": "C1CC[C](CCCC2CCOCC2)CC1 + hydrogen atom, [H]", "bond_dissociation_enthalpy_kj_per_mol": 409.0}
{"bond": "C-H", "radicals_formed": "[CH](CCC1CCOCC1)C1CCCCC1 + hydrogen atom, [H]", "bond_dissociation_enthalpy_kj_per_mol": 414.0}
{"bond": "C-H", "radicals_formed": "[CH](CC1CCCCC1)CC1CCOCC1 + hydrogen atom, [H]", "bond_dissociation_enthalpy_kj_per_mol": 400.3}
{"bond": "C-H", "radicals_formed": "[CH](CCC1CCCCC1)C1CCOCC1 + hydrogen atom, [H]", "bond_dissociation_enthalpy_kj_per_mol": 405.0}
{"bond": "C-H", "radicals_formed": "C1CCC(CCC[C]2CCOCC2)CC1 + hydrogen atom, [H]", "bond_dissociation_enthalpy_kj_per_mol": 403.1}
{"bond": "C-H", "radicals_formed": "[CH]1COCCC1CCCC1CCCCC1 + hydrogen atom, [H]", "bond_dissociation_enthalpy_kj_per_mol": 412.3}

### C1CCC(CNc2nnno2)CC1

{"bond": "C-C", "radicals_formed": "[CH]1CCCCC1 + [CH2]Nc1nnno1", "bond_dissociation_enthalpy_kj_per_mol": 356.4}
{"bond": "C-N", "radicals_formed": "[CH2]C1CCCCC1 + [NH]c1nnno1", "bond_dissociation_enthalpy_kj_per_mol": 364.5}
{"bond": "C-H", "radicals_formed": "[CH]1CCC(CNc2nnno2)CC1 + hydrogen atom, [H]", "bond_dissociation_enthalpy_kj_per_mol": 414.8}
{"bond": "C-H", "radicals_formed": "[CH]1CCCC(CNc2nnno2)C1 + hydrogen atom, [H]", "bond_dissociation_enthalpy_kj_per_mol": 415.0}
{"bond": "C-H", "radicals_formed": "[CH]1CCCCC1CNc1nnno1 + hydrogen atom, [H]", "bond_dissociation_enthalpy_kj_per_mol": 415.8}
{"bond": "C-H", "radicals_formed": "C1CC[C](CNc2nnno2)CC1 + hydrogen atom, [H]", "bond_dissociation_enthalpy_kj_per_mol": 410.7}
{"bond": "C-H", "radicals_formed": "[CH](Nc1nnno1)C1CCCCC1 + hydrogen atom, [H]", "bond_dissociation_enthalpy_kj_per_mol": 397.0}
{"bond": "N-H", "radicals_formed": "C1CCC(C[N]c2nnno2)CC1 + hydrogen atom, [H]", "bond_dissociation_enthalpy_kj_per_mol": 415.0}

### C1CCC(COC2CCCCC3CCCCC32)C1

{"bond": "C-C", "radicals_formed": "[CH]1CCCC1 + [CH2]OC1CCCCC2CCCCC21", "bond_dissociation_enthalpy_kj_per_mol": 352.1}
{"bond": "C-O", "radicals_formed": "[CH2]C1CCCC1 + [O]C1CCCCC2CCCCC12", "bond_dissociation_enthalpy_kj_per_mol": 363.0}
{"bond": "C-O", "radicals_formed": "[O]CC1CCCC1 + [CH]1CCCCC2CCCCC12", "bond_dissociation_enthalpy_kj_per_mol": 354.8}
{"bond": "C-H", "radicals_formed": "[CH]1CCC(COC2CCCCC3CCCCC32)C1 + hydrogen atom, [H]", "bond_dissociation_enthalpy_kj_per_mol": 409.2}
{"bond": "C-H", "radicals_formed": "[CH]1CCCC1COC1CCCCC2CCCCC21 + hydrogen atom, [H]", "bond_dissociation_enthalpy_kj_per_mol": 410.1}
{"bond": "C-H", "radicals_formed": "C1CC[C](COC2CCCCC3CCCCC32)C1 + hydrogen atom, [H]", "bond_dissociation_enthalpy_kj_per_mol": 408.1}
{"bond": "C-H", "radicals_formed": "[CH](OC1CCCCC2CCCCC21)C1CCCC1 + hydrogen atom, [H]", "bond_dissociation_enthalpy_kj_per_mol": 401.0}
{"bond": "C-H", "radicals_formed": "C1CCC2CCCCC2[C](OCC2CCCC2)C1 + hydrogen atom, [H]", "bond_dissociation_enthalpy_kj_per_mol": 394.9}
{"bond": "C-H", "radicals_formed": "[CH]1CCCC2CCCCC2C1OCC1CCCC1 + hydrogen atom, [H]", "bond_dissociation_enthalpy_kj_per_mol": 405.5}
{"bond": "C-H", "radicals_formed": "[CH]1CCC2CCCCC2C(OCC2CCCC2)C1 + hydrogen atom, [H]", "bond_dissociation_enthalpy_kj_per_mol": 406.7}
{"bond": "C-H", "radicals_formed": "[CH]1CCC(OCC2CCCC2)C2CCCCC2C1 + hydrogen atom, [H]", "bond_dissociation_enthalpy_kj_per_mol": 407.7}
{"bond": "C-H", "radicals_formed": "[CH]1CCCC(OCC2CCCC2)C2CCCCC12 + hydrogen atom, [H]", "bond_dissociation_enthalpy_kj_per_mol": 408.7}
{"bond": "C-H", "radicals_formed": "C1CCC(OCC2CCCC2)C2CCCC[C]2C1 + hydrogen atom, [H]", "bond_dissociation_enthalpy_kj_per_mol": 398.7}
{"bond": "C-H", "radicals_formed": "[CH]1CCCC2C1CCCCC2OCC1CCCC1 + hydrogen atom, [H]", "bond_dissociation_enthalpy_kj_per_mol": 420.7}
{"bond": "C-H", "radicals_formed": "[CH]1CCC2C(C1)CCCCC2OCC1CCCC1 + hydrogen atom, [H]", "bond_dissociation_enthalpy_kj_per_mol": 419.5}
{"bond": "C-H", "radicals_formed": "[CH]1CCC2CCCCC(OCC3CCCC3)C2C1 + hydrogen atom, [H]", "bond_dissociation_enthalpy_kj_per_mol": 416.6}
{"bond": "C-H", "radicals_formed": "[CH]1CCCC2CCCCC(OCC3CCCC3)C12 + hydrogen atom, [H]", "bond_dissociation_enthalpy_kj_per_mol": 419.6}
{"bond": "C-H", "radicals_formed": "C1CCC2CCCCC(OCC3CCCC3)[C]2C1 + hydrogen atom, [H]", "bond_dissociation_enthalpy_kj_per_mol": 397.3}

### C1CCC(CSC2CCCS2)CC1

{"bond": "C-C", "radicals_formed": "[CH]1CCCCC1 + [CH2]SC1CCCS1", "bond_dissociation_enthalpy_kj_per_mol": 340.0}
{"bond": "C-S", "radicals_formed": "[CH2]C1CCCCC1 + [S]C1CCCS1", "bond_dissociation_enthalpy_kj_per_mol": 295.4}
{"bond": "C-S", "radicals_formed": "[S]CC1CCCCC1 + [CH]1CCCS1", "bond_dissociation_enthalpy_kj_per_mol": 271.0}
{"bond": "C-H", "radicals_formed": "[CH]1CCC(CSC2CCCS2)CC1 + hydrogen atom, [H]", "bond_dissociation_enthalpy_kj_per_mol": 410.6}
{"bond": "C-H", "radicals_formed": "[CH]1CCCC(CSC2CCCS2)C1 + hydrogen atom, [H]", "bond_dissociation_enthalpy_kj_per_mol": 414.1}
{"bond": "C-H", "radicals_formed": "[CH]1CCCCC1CSC1CCCS1 + hydrogen atom, [H]", "bond_dissociation_enthalpy_kj_per_mol": 416.2}
{"bond": "C-H", "radicals_formed": "C1CC[C](CSC2CCCS2)CC1 + hydrogen atom, [H]", "bond_dissociation_enthalpy_kj_per_mol": 402.3}
{"bond": "C-H", "radicals_formed": "[CH](SC1CCCS1)C1CCCCC1 + hydrogen atom, [H]", "bond_dissociation_enthalpy_kj_per_mol": 390.5}
{"bond": "C-H", "radicals_formed": "C1CCC(CS[C]2CCCS2)CC1 + hydrogen atom, [H]", "bond_dissociation_enthalpy_kj_per_mol": 361.0}
{"bond": "C-H", "radicals_formed": "[CH]1CCSC1SCC1CCCCC1 + hydrogen atom, [H]", "bond_dissociation_enthalpy_kj_per_mol": 413.1}
{"bond": "C-H", "radicals_formed": "[CH]1CSC(SCC2CCCCC2)C1 + hydrogen atom, [H]", "bond_dissociation_enthalpy_kj_per_mol": 413.3}
{"bond": "C-H", "radicals_formed": "[CH]1CCC(SCC2CCCCC2)S1 + hydrogen atom, [H]", "bond_dissociation_enthalpy_kj_per_mol": 383.9}

### C1CCC(NCC2CCCSC2)CC1

{"bond": "C-N", "radicals_formed": "[CH]1CCCCC1 + [NH]CC1CCCSC1", "bond_dissociation_enthalpy_kj_per_mol": 328.2}
{"bond": "C-N", "radicals_formed": "[NH]C1CCCCC1 + [CH2]C1CCCSC1", "bond_dissociation_enthalpy_kj_per_mol": 329.2}
{"bond": "C-C", "radicals_formed": "[CH2]NC1CCCCC1 + [CH]1CCCSC1", "bond_dissociation_enthalpy_kj_per_mol": 318.5}
{"bond": "C-H", "radicals_formed": "[CH]1CCC(NCC2CCCSC2)CC1 + hydrogen atom, [H]", "bond_dissociation_enthalpy_kj_per_mol": 407.7}
{"bond": "C-H", "radicals_formed": "[CH]1CCCC(NCC2CCCSC2)C1 + hydrogen atom, [H]", "bond_dissociation_enthalpy_kj_per_mol": 395.0}
{"bond": "C-H", "radicals_formed": "C1CC[C](NCC2CCCSC2)CC1 + hydrogen atom, [H]", "bond_dissociation_enthalpy_kj_per_mol": 367.4}
{"bond": "C-H", "radicals_formed": "[CH](NC1CCCCC1)C1CCCSC1 + hydrogen atom, [H]", "bond_dissociation_enthalpy_kj_per_mol": 360.7}
{"bond": "C-H", "radicals_formed": "C1CCC(NC[C]2CCCSC2)CC1 + hydrogen atom, [H]", "bond_dissociation_enthalpy_kj_per_mol": 384.0}
{"bond": "C-H", "radicals_formed": "[CH]1CCSCC1CNC1CCCCC1 + hydrogen atom, [H]", "bond_dissociation_enthalpy_kj_per_mol": 405.7}

### C1CCC(NCC2CCNCC2)CC1

{"bond": "C-N", "radicals_formed": "[CH]1CCCCC1 + [NH]CC1CCNCC1", "bond_dissociation_enthalpy_kj_per_mol": 343.4}
{"bond": "C-N", "radicals_formed": "[NH]C1CCCCC1 + [CH2]C1CCNCC1", "bond_dissociation_enthalpy_kj_per_mol": 345.5}
{"bond": "C-C", "radicals_formed": "[CH2]NC1CCCCC1 + [CH]1CCNCC1", "bond_dissociation_enthalpy_kj_per_mol": 338.3}
{"bond": "C-H", "radicals_formed": "[CH]1CCC(NCC2CCNCC2)CC1 + hydrogen atom, [H]", "bond_dissociation_enthalpy_kj_per_mol": 414.7}
{"bond": "C-H", "radicals_formed": "[CH]1CCCC(NCC2CCNCC2)C1 + hydrogen atom, [H]", "bond_dissociation_enthalpy_kj_per_mol": 413.8}
{"bond": "C-H", "radicals_formed": "[CH]1CCCCC1NCC1CCNCC1 + hydrogen atom, [H]", "bond_dissociation_enthalpy_kj_per_mol": 418.1}
{"bond": "C-H", "radicals_formed": "C1CC[C](NCC2CCNCC2)CC1 + hydrogen atom, [H]", "bond_dissociation_enthalpy_kj_per_mol": 376.0}
{"bond": "N-H", "radicals_formed": "C1CCC([N]CC2CCNCC2)CC1 + hydrogen atom, [H]", "bond_dissociation_enthalpy_kj_per_mol": 391.7}
{"bond": "C-H", "radicals_formed": "[CH](NC1CCCCC1)C1CCNCC1 + hydrogen atom, [H]", "bond_dissociation_enthalpy_kj_per_mol": 379.7}
{"bond": "C-H", "radicals_formed": "C1CCC(NC[C]2CCNCC2)CC1 + hydrogen atom, [H]", "bond_dissociation_enthalpy_kj_per_mol": 407.2}
{"bond": "C-H", "radicals_formed": "[CH]1CNCCC1CNC1CCCCC1 + hydrogen atom, [H]", "bond_dissociation_enthalpy_kj_per_mol": 417.2}
{"bond": "N-H", "radicals_formed": "C1CCC(NCC2CC[N]CC2)CC1 + hydrogen atom, [H]", "bond_dissociation_enthalpy_kj_per_mol": 395.5}

### C1CCC(OC2CC3OCCCC3CCCS2)CC1

{"bond": "C-O", "radicals_formed": "[CH]1CCCCC1 + [O]C1CC2OCCCC2CCCS1", "bond_dissociation_enthalpy_kj_per_mol": 342.7}
{"bond": "C-O", "radicals_formed": "[O]C1CCCCC1 + [CH]1CC2OCCCC2CCCS1", "bond_dissociation_enthalpy_kj_per_mol": 324.9}
{"bond": "C-H", "radicals_formed": "[CH]1CCC(OC2CC3OCCCC3CCCS2)CC1 + hydrogen atom, [H]", "bond_dissociation_enthalpy_kj_per_mol": 415.1}
{"bond": "C-H", "radicals_formed": "[CH]1CCCC(OC2CC3OCCCC3CCCS2)C1 + hydrogen atom, [H]", "bond_dissociation_enthalpy_kj_per_mol": 411.9}
{"bond": "C-H", "radicals_formed": "[CH]1CCCCC1OC1CC2OCCCC2CCCS1 + hydrogen atom, [H]", "bond_dissociation_enthalpy_kj_per_mol": 419.5}
{"bond": "C-H", "radicals_formed": "C1CC[C](OC2CC3OCCCC3CCCS2)CC1 + hydrogen atom, [H]", "bond_dissociation_enthalpy_kj_per_mol": 402.5}
{"bond": "C-H", "radicals_formed": "C1CCC(O[C]2CC3OCCCC3CCCS2)CC1 + hydrogen atom, [H]", "bond_dissociation_enthalpy_kj_per_mol": 360.1}
{"bond": "C-H", "radicals_formed": "[CH]1C(OC2CCCCC2)SCCCC2CCCOC12 + hydrogen atom, [H]", "bond_dissociation_enthalpy_kj_per_mol": 399.7}
{"bond": "C-H", "radicals_formed": "C1CCC(OC2C[C]3OCCCC3CCCS2)CC1 + hydrogen atom, [H]", "bond_dissociation_enthalpy_kj_per_mol": 389.4}
{"bond": "C-H", "radicals_formed": "[CH]1CCC2CCCSC(OC3CCCCC3)CC2O1 + hydrogen atom, [H]", "bond_dissociation_enthalpy_kj_per_mol": 393.9}
{"bond": "C-H", "radicals_formed": "[CH]1COC2CC(OC3CCCCC3)SCCCC2C1 + hydrogen atom, [H]", "bond_dissociation_enthalpy_kj_per_mol": 407.4}
{"bond": "C-H", "radicals_formed": "[CH]1CCOC2CC(OC3CCCCC3)SCCCC12 + hydrogen atom, [H]", "bond_dissociation_enthalpy_kj_per_mol": 410.3}
{"bond": "C-H", "radicals_formed": "C1CCC(OC2CC3OCCC[C]3CCCS2)CC1 + hydrogen atom, [H]", "bond_dissociation_enthalpy_kj_per_mol": 392.6}
{"bond": "C-H", "radicals_formed": "[CH]1CCSC(OC2CCCCC2)CC2OCCCC12 + hydrogen atom, [H]", "bond_dissociation_enthalpy_kj_per_mol": 399.7}
{"bond": "C-H", "radicals_formed": "[CH]1CSC(OC2CCCCC2)CC2OCCCC2C1 + hydrogen atom, [H]", "bond_dissociation_enthalpy_kj_per_mol": 394.8}
{"bond": "C-H", "radicals_formed": "[CH]1CCC2CCCOC2CC(OC2CCCCC2)S1 + hydrogen atom, [H]", "bond_dissociation_enthalpy_kj_per_mol": 391.2}